Effects of one substituent (computed, isolated molecules, 298.15 K, from a machine-learned potential, ±0.5 kcal/mol):

**Addition of water to the C≡N bond with O**

substituent: molecule, product, reaction enthalpy (kcal/mol)
methoxy: COC(C)(N)C#N, COC(C)(N)C(N)=O, -22.3
trimethylsilyl: CC(N)(C#N)[Si](C)(C)C, CC(N)(C(N)=O)[Si](C)(C)C, -19.6
methylthio: CSC(C)(N)C#N, CSC(C)(N)C(N)=O, -22.0
cyclobutyl: CC(N)(C#N)C1CCC1, CC(N)(C(N)=O)C1CCC1, -18.8
isopropenyl: C=C(C)C(C)(N)C#N, C=C(C)C(C)(N)C(N)=O, -19.9
H: CC(N)C#N, CC(N)C(N)=O, -20.2
trifluoromethoxy: CC(N)(C#N)OC(F)(F)F, CC(N)(OC(F)(F)F)C(N)=O, -24.4
vinyl: C=CC(C)(N)C#N, C=CC(C)(N)C(N)=O, -21.0
carbamoyl: CC(N)(C#N)C(N)=O, CC(N)(C(N)=O)C(N)=O, -26.3
benzyl: CC(N)(C#N)Cc1ccccc1, CC(N)(Cc1ccccc1)C(N)=O, -20.8
isopropyl: CC(C)C(C)(N)C#N, CC(C)C(C)(N)C(N)=O, -19.4
allyl: C=CCC(C)(N)C#N, C=CCC(C)(N)C(N)=O, -20.6
2-hydroxyethyl: CC(N)(C#N)CCO, CC(N)(CCO)C(N)=O, -20.7
silyl: CC(N)([SiH3])C#N, CC(N)([SiH3])C(N)=O, -20.5
hydroxy: CC(N)(O)C#N, CC(N)(O)C(N)=O, -26.0
phenyl: CC(N)(C#N)c1ccccc1, CC(N)(C(N)=O)c1ccccc1, -19.4
chloro: CC(N)(Cl)C#N, CC(N)(Cl)C(N)=O, -22.9
acetoxy: CC(=O)OC(C)(N)C#N, CC(=O)OC(C)(N)C(N)=O, -24.7
2-furyl: CC(N)(C#N)c1ccco1, CC(N)(C(N)=O)c1ccco1, -21.5
formyl: CC(N)(C#N)C=O, CC(N)(C=O)C(N)=O, -24.9
acetamido: CC(=O)NC(C)(N)C#N, CC(=O)NC(C)(N)C(N)=O, -27.2
carboxy: CC(N)(C#N)C(=O)O, CC(N)(C(N)=O)C(=O)O, -27.7
4-fluorophenyl: CC(N)(C#N)c1ccc(F)cc1, CC(N)(C(N)=O)c1ccc(F)cc1, -19.6
methoxycarbonyl: COC(=O)C(C)(N)C#N, COC(=O)C(C)(N)C(N)=O, -22.8
ethyl: CCC(C)(N)C#N, CCC(C)(N)C(N)=O, -19.7
4-pyridyl: CC(N)(C#N)c1ccncc1, CC(N)(C(N)=O)c1ccncc1, -20.2
propynyl: CC#CC(C)(N)C#N, CC#CC(C)(N)C(N)=O, -21.9
trifluoromethyl: CC(N)(C#N)C(F)(F)F, CC(N)(C(N)=O)C(F)(F)F, -22.3
fluoromethyl: CC(N)(C#N)CF, CC(N)(CF)C(N)=O, -22.0
4-nitrophenyl: CC(N)(C#N)c1ccc([N+](=O)[O-])cc1, CC(N)(C(N)=O)c1ccc([N+](=O)[O-])cc1, -20.3
cyano: CC(N)(C#N)C#N, CC(N)(C#N)C(N)=O, -25.1
4-methylphenyl: Cc1ccc(C(C)(N)C#N)cc1, Cc1ccc(C(C)(N)C(N)=O)cc1, -19.3
amino: CC(N)(N)C#N, CC(N)(N)C(N)=O, -22.8
difluoromethyl: CC(N)(C#N)C(F)F, CC(N)(C(N)=O)C(F)F, -24.0
methyl: CC(C)(N)C#N, CC(C)(N)C(N)=O, -19.7
4-(trifluoromethyl)phenyl: CC(N)(C#N)c1ccc(C(F)(F)F)cc1, CC(N)(C(N)=O)c1ccc(C(F)(F)F)cc1, -20.0
dihydroxyboryl: CC(N)(C#N)B(O)O, CC(N)(B(O)O)C(N)=O, -25.8
tert-butyl: CC(C)(C)C(C)(N)C#N, CC(C)(C)C(C)(N)C(N)=O, -17.2
methylsulfonyl: CC(N)(C#N)S(C)(=O)=O, CC(N)(C(N)=O)S(C)(=O)=O, -25.1
bromo: CC(N)(Br)C#N, CC(N)(Br)C(N)=O, -23.4

**Bond dissociation enthalpy**

substituent: molecule, product, bond dissociation enthalpy (kcal/mol)
methoxy: CCC1CCN(OC)C1, CCC1[CH]N(OC)CC1 + [H], 93.2
ethynyl: C#CN1CCC(CC)C1, C#CN1[CH]C(CC)CC1 + [H], 91.3
acetyl: CCC1CCN(C(C)=O)C1, CCC1[CH]N(C(C)=O)CC1 + [H], 90.8
hydroxymethyl: CCC1CCN(CO)C1, CCC1[CH]N(CO)CC1 + [H], 90.5
mercapto: CCC1CCN(S)C1, CCC1[CH]N(S)CC1 + [H], 91.8
cyano: CCC1CCN(C#N)C1, CCC1[CH]N(C#N)CC1 + [H], 93.1
benzyl: CCC1CCN(Cc2ccccc2)C1, CCC1[CH]N(Cc2ccccc2)CC1 + [H], 90.9
methoxycarbonyl: CCC1CCN(C(=O)OC)C1, CCC1[CH]N(C(=O)OC)CC1 + [H], 92.3
trifluoromethyl: CCC1CCN(C(F)(F)F)C1, CCC1[CH]N(C(F)(F)F)CC1 + [H], 93.6
aminomethyl: CCC1CCN(CN)C1, CCC1[CH]N(CN)CC1 + [H], 90.6
acetoxy: CCC1CCN(OC(C)=O)C1, CCC1[CH]N(OC(C)=O)CC1 + [H], 92.4
phenyl: CCC1CCN(c2ccccc2)C1, CCC1[CH]N(c2ccccc2)CC1 + [H], 89.3
hydroxy: CCC1CCN(O)C1, CCC1[CH]N(O)CC1 + [H], 92.8
isopropyl: CCC1CCN(C(C)C)C1, CCC1[CH]N(C(C)C)CC1 + [H], 90.7
tert-butyl: CCC1CCN(C(C)(C)C)C1, CCC1[CH]N(C(C)(C)C)CC1 + [H], 89.3
carboxy: CCC1CCN(C(=O)O)C1, CCC1[CH]N(C(=O)O)CC1 + [H], 92.5
methylsulfonyl: CCC1CCN(S(C)(=O)=O)C1, CCC1[CH]N(S(C)(=O)=O)CC1 + [H], 93.1
amino: CCC1CCN(N)C1, CCC1[CH]N(N)CC1 + [H], 91.3
H: CCC1CCNC1, CCC1[CH]NCC1 + [H], 90.4
ethyl: CCC1CCN(CC)C1, CCC1[CH]N(CC)CC1 + [H], 90.7
acetamido: CCC1CCN(NC(C)=O)C1, CCC1[CH]N(NC(C)=O)CC1 + [H], 92.2
formyl: CCC1CCN(C=O)C1, CCC1[CH]N(C=O)CC1 + [H], 91.7
dimethylamino: CCC1CCN(N(C)C)C1, CCC1[CH]N(N(C)C)CC1 + [H], 90.4
methylthio: CCC1CCN(SC)C1, CCC1[CH]N(SC)CC1 + [H], 91.2
nitro: CCC1CCN([N+](=O)[O-])C1, CCC1[CH]N([N+](=O)[O-])CC1 + [H], 92.2
vinyl: C=CN1CCC(CC)C1, C=CN1[CH]C(CC)CC1 + [H], 88.8
carbamoyl: CCC1CCN(C(N)=O)C1, CCC1[CH]N(C(N)=O)CC1 + [H], 91.9
methyl: CCC1CCN(C)C1, CCC1[CH]N(C)CC1 + [H], 90.7

**Proton affinity**

substituent: molecule, product, proton affinity (kcal/mol)
benzyl: CN(C)c1ccncc1Cc1ccccc1, CN(C)c1cc[nH+]cc1Cc1ccccc1, 240.2
methoxycarbonyl: COC(=O)c1cnccc1N(C)C, COC(=O)c1c[nH+]ccc1N(C)C, 237.8
H: CN(C)c1ccncc1, CN(C)c1cc[nH+]cc1, 240.4
acetyl: CC(=O)c1cnccc1N(C)C, CC(=O)c1c[nH+]ccc1N(C)C, 236.4
vinyl: C=Cc1cnccc1N(C)C, C=Cc1c[nH+]ccc1N(C)C, 238.0
hydroxymethyl: CN(C)c1ccncc1CO, CN(C)c1cc[nH+]cc1CO, 237.0
cyano: CN(C)c1ccncc1C#N, CN(C)c1cc[nH+]cc1C#N, 228.3
acetoxy: CC(=O)Oc1cnccc1N(C)C, CC(=O)Oc1c[nH+]ccc1N(C)C, 236.7
fluoro: CN(C)c1ccncc1F, CN(C)c1cc[nH+]cc1F, 233.4
mercapto: CN(C)c1ccncc1S, CN(C)c1cc[nH+]cc1S, 233.4
amino: CN(C)c1ccncc1N, CN(C)c1cc[nH+]cc1N, 236.7
formyl: CN(C)c1ccncc1C=O, CN(C)c1cc[nH+]cc1C=O, 233.1
phenyl: CN(C)c1ccncc1-c1ccccc1, CN(C)c1cc[nH+]cc1-c1ccccc1, 240.4
bromo: CN(C)c1ccncc1Br, CN(C)c1cc[nH+]cc1Br, 232.3
isopropyl: CC(C)c1cnccc1N(C)C, CC(C)c1c[nH+]ccc1N(C)C, 239.1
methylthio: CSc1cnccc1N(C)C, CSc1c[nH+]ccc1N(C)C, 236.6
trifluoromethyl: CN(C)c1ccncc1C(F)(F)F, CN(C)c1cc[nH+]cc1C(F)(F)F, 231.6
tert-butyl: CN(C)c1ccncc1C(C)(C)C, CN(C)c1cc[nH+]cc1C(C)(C)C, 234.8
methylsulfonyl: CN(C)c1ccncc1S(C)(=O)=O, CN(C)c1cc[nH+]cc1S(C)(=O)=O, 228.9
ethynyl: C#Cc1cnccc1N(C)C, C#Cc1c[nH+]ccc1N(C)C, 236.4
chloro: CN(C)c1ccncc1Cl, CN(C)c1cc[nH+]cc1Cl, 232.3
dimethylamino: CN(C)c1ccncc1N(C)C, CN(C)c1cc[nH+]cc1N(C)C, 240.9
carbamoyl: CN(C)c1ccncc1C(N)=O, CN(C)c1cc[nH+]cc1C(N)=O, 235.7
methyl: Cc1cnccc1N(C)C, Cc1c[nH+]ccc1N(C)C, 238.5
methoxy: COc1cnccc1N(C)C, COc1c[nH+]ccc1N(C)C, 239.9
acetamido: CC(=O)Nc1cnccc1N(C)C, CC(=O)Nc1c[nH+]ccc1N(C)C, 236.2
hydroxy: CN(C)c1ccncc1O, CN(C)c1cc[nH+]cc1O, 234.6
aminomethyl: CN(C)c1ccncc1CN, CN(C)c1cc[nH+]cc1CN, 240.3
cyclopropyl: CN(C)c1ccncc1C1CC1, CN(C)c1cc[nH+]cc1C1CC1, 240.5
carboxy: CN(C)c1ccncc1C(=O)O, CN(C)c1cc[nH+]cc1C(=O)O, 235.3
nitro: CN(C)c1ccncc1[N+](=O)[O-], CN(C)c1cc[nH+]cc1[N+](=O)[O-], 227.7
ethyl: CCc1cnccc1N(C)C, CCc1c[nH+]ccc1N(C)C, 239.6